**Calculated isomers of C10H16F3NO2 (gas phase, 298.15 K, machine-learned potential, ±1.1 kJ/mol)**

isomer: relative enthalpy (kJ/mol)
CO[C@H]1CNC[C@@H]2CCC[C@@]21OC(F)(F)F: 0.0
CO[C@H]1CNC[C@H]2CCC[C@]21OC(F)(F)F: 0.2
CO[C@H]1CNC[C@@H]2CCC[C@]21OC(F)(F)F: 5.6
CO[C@H]1CNC[C@H]2CCC[C@@]21OC(F)(F)F: 11.5